Computed bond lengths and angles (gas phase, atoms numbered as in the SMILES, hydrogens last)

CC(C)(C)[C@H]1CCSC[C@H]1COc1nnon1:

{"bond": "C1-C2", "length_angstrom": 1.533}
{"bond": "C2-C3", "length_angstrom": 1.529}
{"bond": "C2-C4", "length_angstrom": 1.532}
{"bond": "C2-C5", "length_angstrom": 1.558}
{"bond": "C5-C6", "length_angstrom": 1.534}
{"bond": "C6-C7", "length_angstrom": 1.522}
{"bond": "C7-S8", "length_angstrom": 1.804}
{"bond": "S8-C9", "length_angstrom": 1.804}
{"bond": "C9-C10", "length_angstrom": 1.532}
{"bond": "C10-C11", "length_angstrom": 1.520}
{"bond": "C11-O12", "length_angstrom": 1.449}
{"bond": "O12-C13", "length_angstrom": 1.312}
{"bond": "C13:N14", "length_angstrom": 1.381}
{"bond": "N14:N15", "length_angstrom": 1.254}
{"bond": "N15:O16", "length_angstrom": 1.384}
{"bond": "O16:N17", "length_angstrom": 1.369}
{"bond": "C10-C5", "length_angstrom": 1.547}
{"bond": "N17:C13", "length_angstrom": 1.302}

{"angle": "C1-C2-C3", "value_degrees": 107.3}
{"angle": "C1-C2-C4", "value_degrees": 107.6}
{"angle": "C1-C2-C5", "value_degrees": 108.0}
{"angle": "C3-C2-C4", "value_degrees": 109.3}
{"angle": "C3-C2-C5", "value_degrees": 111.0}
{"angle": "C4-C2-C5", "value_degrees": 113.4}
{"angle": "C2-C5-C6", "value_degrees": 112.5}
{"angle": "C2-C5-C10", "value_degrees": 116.6}
{"angle": "C6-C5-C10", "value_degrees": 112.0}
{"angle": "C5-C6-C7", "value_degrees": 112.9}
{"angle": "C6-C7-S8", "value_degrees": 112.4}
{"angle": "C7-S8-C9", "value_degrees": 96.7}
{"angle": "S8-C9-C10", "value_degrees": 113.9}
{"angle": "C9-C10-C11", "value_degrees": 111.0}

CC(C)(C)[C@H]1CCSCCN1:

{"bond": "C1-C2", "length_angstrom": 1.531}
{"bond": "C2-C3", "length_angstrom": 1.529}
{"bond": "C2-C4", "length_angstrom": 1.529}
{"bond": "C2-C5", "length_angstrom": 1.546}
{"bond": "C5-C6", "length_angstrom": 1.531}
{"bond": "C6-C7", "length_angstrom": 1.524}
{"bond": "C7-S8", "length_angstrom": 1.811}
{"bond": "S8-C9", "length_angstrom": 1.808}
{"bond": "C9-C10", "length_angstrom": 1.519}
{"bond": "C10-N11", "length_angstrom": 1.459}
{"bond": "N11-C5", "length_angstrom": 1.469}

{"angle": "C1-C2-C3", "value_degrees": 107.8}
{"angle": "C1-C2-C4", "value_degrees": 109.2}
{"angle": "C1-C2-C5", "value_degrees": 109.1}
{"angle": "C3-C2-C4", "value_degrees": 108.8}
{"angle": "C3-C2-C5", "value_degrees": 109.5}
{"angle": "C4-C2-C5", "value_degrees": 112.3}
{"angle": "C2-C5-C6", "value_degrees": 113.4}
{"angle": "C2-C5-N11", "value_degrees": 111.8}
{"angle": "C6-C5-N11", "value_degrees": 110.7}
{"angle": "C5-C6-C7", "value_degrees": 113.8}
{"angle": "C6-C7-S8", "value_degrees": 115.1}
{"angle": "C7-S8-C9", "value_degrees": 99.1}
{"angle": "S8-C9-C10", "value_degrees": 115.3}
{"angle": "C9-C10-N11", "value_degrees": 112.7}

CC(C)(C)[C@H]1CCSCNC1:

{"bond": "C1-C2", "length_angstrom": 1.529}
{"bond": "C2-C3", "length_angstrom": 1.531}
{"bond": "C2-C4", "length_angstrom": 1.530}
{"bond": "C2-C5", "length_angstrom": 1.554}
{"bond": "C5-C6", "length_angstrom": 1.536}
{"bond": "C6-C7", "length_angstrom": 1.527}
{"bond": "C7-S8", "length_angstrom": 1.806}
{"bond": "S8-C9", "length_angstrom": 1.821}
{"bond": "C9-N10", "length_angstrom": 1.441}
{"bond": "N10-C11", "length_angstrom": 1.457}
{"bond": "C11-C5", "length_angstrom": 1.541}

{"angle": "C1-C2-C3", "value_degrees": 108.7}
{"angle": "C1-C2-C4", "value_degrees": 109.1}
{"angle": "C1-C2-C5", "value_degrees": 111.8}
{"angle": "C3-C2-C4", "value_degrees": 107.3}
{"angle": "C3-C2-C5", "value_degrees": 110.5}
{"angle": "C4-C2-C5", "value_degrees": 109.4}
{"angle": "C2-C5-C6", "value_degrees": 112.9}
{"angle": "C2-C5-C11", "value_degrees": 111.7}
{"angle": "C6-C5-C11", "value_degrees": 112.3}
{"angle": "C5-C6-C7", "value_degrees": 113.4}
{"angle": "C6-C7-S8", "value_degrees": 116.3}
{"angle": "C7-S8-C9", "value_degrees": 102.4}
{"angle": "S8-C9-N10", "value_degrees": 115.5}
{"angle": "C9-N10-C11", "value_degrees": 117.0}

CC(C)(C)[C@H]1CCc2cc(N)cc(S)c2C1:

{"bond": "C1-C2", "length_angstrom": 1.529}
{"bond": "C2-C3", "length_angstrom": 1.530}
{"bond": "C2-C4", "length_angstrom": 1.530}
{"bond": "C2-C5", "length_angstrom": 1.548}
{"bond": "C5-C6", "length_angstrom": 1.527}
{"bond": "C6-C7", "length_angstrom": 1.521}
{"bond": "C7-C8", "length_angstrom": 1.508}
{"bond": "C8:C9", "length_angstrom": 1.393}
{"bond": "C9:C10", "length_angstrom": 1.391}
{"bond": "C10-N11", "length_angstrom": 1.400}
{"bond": "C10:C12", "length_angstrom": 1.393}
{"bond": "C12:C13", "length_angstrom": 1.390}
{"bond": "C13-S14", "length_angstrom": 1.769}
{"bond": "C13:C15", "length_angstrom": 1.403}
{"bond": "C15-C16", "length_angstrom": 1.509}
{"bond": "C16-C5", "length_angstrom": 1.529}
{"bond": "C15:C8", "length_angstrom": 1.397}

{"angle": "C1-C2-C3", "value_degrees": 108.7}
{"angle": "C1-C2-C4", "value_degrees": 109.0}
{"angle": "C1-C2-C5", "value_degrees": 111.9}
{"angle": "C3-C2-C4", "value_degrees": 107.7}
{"angle": "C3-C2-C5", "value_degrees": 109.3}
{"angle": "C4-C2-C5", "value_degrees": 110.1}
{"angle": "C2-C5-C6", "value_degrees": 114.0}
{"angle": "C2-C5-C16", "value_degrees": 113.2}
{"angle": "C6-C5-C16", "value_degrees": 108.6}
{"angle": "C5-C6-C7", "value_degrees": 109.8}
{"angle": "C6-C7-C8", "value_degrees": 112.0}
{"angle": "C7-C8-C9", "value_degrees": 119.2}
{"angle": "C7-C8-C15", "value_degrees": 120.2}
{"angle": "C9-C8-C15", "value_degrees": 120.5}